# Conformers, computed (isolated molecules, atoms numbered as in the SMILES, hydrogens last, machine-learned potential, ±0.4 kJ/mol)

## Nc1ccc(C(=O)/C=C/[C@H](O)[SiH3])cc1

conformer: shape, ΔE (kJ/mol)
1: H15-N1-C2-C3 24°; C4-C5-C6-O7 -168°; C5-C6-C8-C9 -170°; C8-C9-C10-O11 14°; C9-C10-O11-H22 56°, 0.0
2: H15-N1-C2-C3 158°; C4-C5-C6-O7 8°; C5-C6-C8-C9 -173°; C8-C9-C10-O11 10°; C9-C10-O11-H22 180°, 4.1
3: H15-N1-C2-C3 158°; C4-C5-C6-O7 -8°; C5-C6-C8-C9 166°; C8-C9-C10-O11 4°; C9-C10-O11-H22 -67°, 4.5
4: H15-N1-C2-C3 -24°; C4-C5-C6-O7 -176°; C5-C6-C8-C9 -178°; C8-C9-C10-O11 7°; C9-C10-O11-H22 -66°, 5.1
5: H15-N1-C2-C3 25°; C4-C5-C6-O7 -25°; C5-C6-C8-C9 -33°; C8-C9-C10-O11 10°; C9-C10-O11-H22 55°, 5.5

## O=C(c1ccccc1)c1cncc2cccc(NO)c12

1: O1-C2-C3-C4 -177°; O1-C2-C9-C10 89°; C16-C17-N18-O19 -92°; C17-N18-O19-H32 -107°; hydrogen bond O19-H···O1 1.88 Å, 0.0
2: O1-C2-C3-C4 161°; O1-C2-C9-C10 123°; C16-C17-N18-O19 -9°; C17-N18-O19-H32 121°; hydrogen bond N18-H···O1 1.92 Å, 0.2

## C/C=C/C=C/SC

1: C2-C3-C4-C5 -179°; C4-C5-S6-C7 152°, 0.0
2: C2-C3-C4-C5 32°; C4-C5-S6-C7 -146°, 10.9

## C/C=C\C=C/SC

1: C2-C3-C4-C5 174°; C4-C5-S6-C7 159°, 0.0
2: C2-C3-C4-C5 -180°; C4-C5-S6-C7 -180°, 0.2
3: C2-C3-C4-C5 178°; C4-C5-S6-C7 -89°, 9.5
4: C2-C3-C4-C5 -54°; C4-C5-S6-C7 -158°, 10.4
5: C2-C3-C4-C5 -51°; C4-C5-S6-C7 -29°, 15.7

## C/C=C\C=C\SC

1: C2-C3-C4-C5 179°; C4-C5-S6-C7 -151°, 0.0
2: C2-C3-C4-C5 180°; C4-C5-S6-C7 179°, 1.0
3: C2-C3-C4-C5 -38°; C4-C5-S6-C7 146°, 12.0

## CCc1nc(Cc2cccc(O)c2)ns1

1: C1-C2-C3-N4 62°; N4-C5-C6-C7 -74°; C5-C6-C7-C8 -103°; C10-C11-O12-H26 179°, 0.0
2: C1-C2-C3-N4 -65°; N4-C5-C6-C7 75°; C5-C6-C7-C8 -97°; C10-C11-O12-H26 180°, 0.1
3: C1-C2-C3-N4 -67°; N4-C5-C6-C7 -71°; C5-C6-C7-C8 -102°; C10-C11-O12-H26 -179°, 0.4
4: C1-C2-C3-N4 -66°; N4-C5-C6-C7 69°; C5-C6-C7-C8 84°; C10-C11-O12-H26 -180°, 0.5
5: C1-C2-C3-N4 -62°; N4-C5-C6-C7 -71°; C5-C6-C7-C8 -96°; C10-C11-O12-H26 179°, 0.5